Conformers, calculated (gas phase, atoms numbered as in the SMILES, hydrogens last, ±0.4 kJ/mol):

C[C@H](Sc1oc(F)cc1/C=C/c1nc[nH]n1)c1cnccn1:

| conformer | shape | energy above the lowest (kJ/mol) |
| --- | --- | --- |
| 1 | C1-C2-S3-C4 178°; C2-S3-C4-O5 -87°; C8-C9-C10-C11 6°; C10-C11-C12-N13 -3°; C1-C2-C17-C18 -142° | 0.00 |
| 2 | C1-C2-S3-C4 -74°; C2-S3-C4-O5 87°; C8-C9-C10-C11 -16°; C10-C11-C12-N13 -7°; C1-C2-C17-C18 -151° | 0.89 |
| 3 | C1-C2-S3-C4 -178°; C2-S3-C4-O5 -86°; C8-C9-C10-C11 15°; C10-C11-C12-N13 6°; C1-C2-C17-C18 39° | 3.10 |
| 4 | C1-C2-S3-C4 179°; C2-S3-C4-O5 -87°; C8-C9-C10-C11 17°; C10-C11-C12-N13 -163°; C1-C2-C17-C18 42° | 6.12 |
| 5 | C1-C2-S3-C4 175°; C2-S3-C4-O5 -87°; C8-C9-C10-C11 -167°; C10-C11-C12-N13 2°; C1-C2-C17-C18 -145° | 8.74 |

C[C@H](Sc1oc(F)cc1/C=C\c1nc[nH]n1)c1cnccn1:

| conformer | shape | energy above the lowest (kJ/mol) |
| --- | --- | --- |
| 1 | C1-C2-S3-C4 177°; C2-S3-C4-O5 -88°; C8-C9-C10-C11 24°; C10-C11-C12-N13 -17°; C1-C2-C17-C18 -145° | 0.00 |
| 2 | C1-C2-S3-C4 176°; C2-S3-C4-O5 -88°; C8-C9-C10-C11 30°; C10-C11-C12-N13 159°; C1-C2-C17-C18 -144° | 0.93 |
| 3 | C1-C2-S3-C4 -67°; C2-S3-C4-O5 91°; C8-C9-C10-C11 -33°; C10-C11-C12-N13 -161°; C1-C2-C17-C18 29° | 2.97 |
| 4 | C1-C2-S3-C4 -73°; C2-S3-C4-O5 -86°; C8-C9-C10-C11 4°; C10-C11-C12-N13 -1°; C1-C2-C17-C18 -155° | 6.88 |
| 5 | C1-C2-S3-C4 -74°; C2-S3-C4-O5 -87°; C8-C9-C10-C11 3°; C10-C11-C12-N13 179°; C1-C2-C17-C18 -155° | 9.48 |

C=Cc1coc([C@H](O)C=O)c1N:

| conformer | shape | energy above the lowest (kJ/mol) |
| --- | --- | --- |
| 1 | C1-C2-C3-C4 -161°; O5-C6-C7-O8 -160°; C6-C7-O8-H18 -129°; C6-C7-C9-O10 126°; C6-C11-N12-H20 -143°; hydrogen bond O8-H···O10 2.01 Å; hydrogen bond N12-H···O8 2.25 Å | 0.00 |
| 2 | C1-C2-C3-C4 164°; O5-C6-C7-O8 -174°; C6-C7-O8-H18 -128°; C6-C7-C9-O10 126°; C6-C11-N12-H20 11°; hydrogen bond O8-H···O10 2.01 Å; hydrogen bond N12-H···O8 2.22 Å | 2.57 |
| 3 | C1-C2-C3-C4 33°; O5-C6-C7-O8 -162°; C6-C7-O8-H18 -128°; C6-C7-C9-O10 125°; C6-C11-N12-H20 -19°; hydrogen bond O8-H···O10 2.01 Å; hydrogen bond N12-H···O8 2.28 Å | 4.23 |
| 4 | C1-C2-C3-C4 -32°; O5-C6-C7-O8 -171°; C6-C7-O8-H18 -127°; C6-C7-C9-O10 125°; C6-C11-N12-H20 136°; hydrogen bond O8-H···O10 2.01 Å; hydrogen bond N12-H···O8 2.25 Å | 6.20 |

CC(=O)O[C@H]1C[C@@H]1c1ccc(N)cc1:

| conformer | shape | energy above the lowest (kJ/mol) |
| --- | --- | --- |
| 1 | C1-C2-O4-C5 179°; C2-O4-C5-C6 -156°; C6-C7-C8-C9 51°; C10-C11-N12-H24 28° | 0.00 |
| 2 | C1-C2-O4-C5 178°; C2-O4-C5-C6 -157°; C6-C7-C8-C9 -128°; C10-C11-N12-H24 27° | 0.12 |
| 3 | C1-C2-O4-C5 178°; C2-O4-C5-C6 -160°; C6-C7-C8-C9 148°; C10-C11-N12-H24 156° | 4.07 |
| 4 | C1-C2-O4-C5 179°; C2-O4-C5-C6 93°; C6-C7-C8-C9 -134°; C10-C11-N12-H24 -157° | 5.71 |
| 5 | C1-C2-O4-C5 179°; C2-O4-C5-C6 -37°; C6-C7-C8-C9 -126°; C10-C11-N12-H24 -27° | 18.45 |

CO[C@H]1CCCC[C@H]1/C=C\c1nncs1:

| conformer | shape | energy above the lowest (kJ/mol) |
| --- | --- | --- |
| 1 | C1-O2-C3-C4 73°; C7-C8-C9-C10 -145°; C9-C10-C11-N12 -18°; O2 on C3 axial; C9 on C8 equatorial | 0.00 |
| 2 | C1-O2-C3-C4 76°; C7-C8-C9-C10 -148°; C9-C10-C11-N12 -14°; O2 on C3 axial; C9 on C8 equatorial | 0.04 |
| 3 | C1-O2-C3-C4 74°; C7-C8-C9-C10 -89°; C9-C10-C11-N12 -174°; O2 on C3 axial; C9 on C8 equatorial | 2.02 |
| 4 | C1-O2-C3-C4 172°; C7-C8-C9-C10 -88°; C9-C10-C11-N12 14°; O2 on C3 equatorial; C9 on C8 axial | 4.06 |

CO[C@H]1CCCC[C@@H]1/C=C\c1nncs1:

| conformer | shape | energy above the lowest (kJ/mol) |
| --- | --- | --- |
| 1 | C1-O2-C3-C4 73°; C7-C8-C9-C10 89°; C9-C10-C11-N12 -20°; O2 on C3 equatorial; C9 on C8 equatorial | 0.00 |
| 2 | C1-O2-C3-C4 73°; C7-C8-C9-C10 87°; C9-C10-C11-N12 177°; O2 on C3 equatorial; C9 on C8 equatorial | 1.74 |
| 3 | C1-O2-C3-C4 161°; C7-C8-C9-C10 149°; C9-C10-C11-N12 16°; O2 on C3 axial; C9 on C8 axial | 2.35 |
| 4 | C1-O2-C3-C4 151°; C7-C8-C9-C10 95°; C9-C10-C11-N12 -20°; O2 on C3 equatorial; C9 on C8 equatorial | 7.13 |
| 5 | C1-O2-C3-C4 169°; C7-C8-C9-C10 90°; C9-C10-C11-N12 -14°; O2 on C3 axial; C9 on C8 axial | 8.92 |